# Bridge cut from lithium fluoride, Li22F22, calculated

Root-mean-square spreads of the atoms along three axes (Å): as cut 5.2 × 2.1 × 0.9, relaxed 3.2 × 2.1 × 1.4

Energy released: 15.5 eV, ±2%

# Rocket cut from potassium bromide, K21Br21, heated, 1.5 ps at each temperature

| temperature (K) | bonds left from before heating | pieces | outcome |
| --- | --- | --- | --- |
| 300 | 98% | 1 | bends but holds |
| 700 | 97% | 1 | bends but holds |
| 1100 | 78% | 1 | rearranges |
| 1600 | 56% | 1 | loses its order |
| 2200 | 49% | 1 | loses its order |

# Snowman cut from gold, Au32

Root-mean-square spreads of the atoms along three axes (Å): as cut 4.3 × 2.0 × 1.5, relaxed 3.0 × 1.9 × 1.8

Energy released: 7.6 eV, error not measured